Calculated positions (nm) and forces (kJ/mol/nm, ±9), distorted molecules. Atoms in the order of the SMILES, hydrogens last

# NC(=O)[C@@H]1N[C@H]1C(F)(F)F

Energy above the relaxed shape: 911.4 kJ/mol

atom x y z Fx Fy Fz
N1 -0.0524 -0.0009 -0.2552 -1622 7946 -4026
C2 -0.0252 -0.0597 -0.1423 333 -3821 -758
O3 -0.0492 -0.1835 -0.1561 703 869 2722
C4 0.0654 0.0065 -0.0397 -5851 -12484 -1415
N5 0.1078 -0.0830 0.0494 10993 -7185 -1073
C6 0.0136 -0.0327 0.1091 -12990 1491 3096
C7 0.0080 0.0799 0.2098 21823 -17955 -279
F8 0.0303 0.0291 0.3350 189 -457 666
F9 0.1118 0.1510 0.1779 4732 2167 -247
F10 -0.0732 0.1449 0.2099 -24966 17070 194
H11 -0.1203 -0.0407 -0.3272 1523 445 1876
H12 -0.0477 0.1239 -0.2644 -166 -4840 474
H13 0.0617 0.0924 -0.0480 1727 14294 -1048
H14 0.0954 -0.1799 0.0124 359 911 487
H15 -0.1045 -0.0941 0.1194 3212 1552 -668

# COCC[C@@H](CN)C(=O)OC

Energy above the relaxed shape: 41.6 kJ/mol

atom x y z Fx Fy Fz
C1 0.1155 -0.2594 -0.1902 -648 706 193
O2 0.0266 -0.1486 -0.1797 740 -18 323
C3 0.1033 -0.0310 -0.1485 -2993 889 -2017
C4 -0.0002 0.0849 -0.1318 1349 -761 -197
C5 -0.0685 0.0951 0.0009 -1681 -632 215
C6 -0.1441 -0.0331 0.0444 578 -345 -412
N7 -0.2372 -0.0760 -0.0599 -1559 -837 1196
C8 0.0260 0.1322 0.1072 1041 2099 2069
O9 0.1431 0.1633 0.0959 -680 -761 -371
O10 -0.0359 0.1498 0.2300 280 -628 -872
C11 0.0526 0.1915 0.3349 -640 -7 305
H12 0.1841 -0.2383 -0.2705 512 -234 -249
H13 0.1671 -0.2784 -0.0964 244 124 110
H14 0.0550 -0.3443 -0.2119 -310 -620 -320
H15 0.1560 -0.0459 -0.0615 1419 -307 1879
H16 0.1683 -0.0081 -0.2335 152 -31 181
H17 -0.0717 0.0793 -0.2103 -677 -359 -581
H18 0.0514 0.1765 -0.1497 519 707 -14
H19 -0.1482 0.1726 -0.0042 613 -206 55
H20 -0.1973 -0.0141 0.1385 100 -29 -373
H21 -0.0675 -0.1103 0.0624 -149 87 215
H22 -0.3052 -0.1440 -0.0148 1128 1123 -961
H23 -0.1894 -0.1262 -0.1336 183 -3 142
H24 -0.0098 0.1951 0.4255 273 -160 -372
H25 0.1356 0.1225 0.3467 -21 -12 -18
H26 0.0895 0.2908 0.3149 227 211 -124

# C(/C=C\c1ccco1)=C/C=C/C1CC1

Energy above the relaxed shape: 61.0 kJ/mol

atom x y z Fx Fy Fz
C1 0.0706 0.0550 0.0428 2091 1633 31
C2 -0.0444 0.0160 0.1176 912 1079 446
C3 -0.0839 0.0705 0.2346 -117 -176 71
C4 -0.0283 0.1755 0.3146 -95 389 913
C5 -0.0732 0.2273 0.4366 114 -1128 -1749
C6 0.0162 0.3278 0.4725 461 430 167
C7 0.1090 0.3311 0.3723 1651 2604 1729
O8 0.0870 0.2428 0.2802 -1009 -1707 -1553
C9 0.1141 0.0078 -0.0765 -957 -1080 134
C10 0.0471 -0.1011 -0.1476 180 807 522
C11 0.0937 -0.1477 -0.2625 -2588 -1762 -234
C12 0.0245 -0.2514 -0.3455 567 -749 -759
C13 -0.0741 -0.2128 -0.4563 -59 -134 2695
C14 -0.1211 -0.2890 -0.3300 1775 2733 -444
H15 0.1380 0.1337 0.0850 -931 -684 -194
H16 -0.0996 -0.0613 0.0757 -1139 -1212 -388
H17 -0.1722 0.0290 0.2805 -181 -48 47
H18 -0.1602 0.1921 0.4864 -389 -78 327
H19 0.0119 0.3866 0.5620 155 220 -4
H20 0.1975 0.3967 0.3575 -873 -694 181
H21 0.2040 0.0460 -0.1229 27 134 137
H22 -0.0434 -0.1430 -0.1067 -115 -6 98
H23 0.1801 -0.1104 -0.3013 2289 1019 -1021
H24 0.0913 -0.3332 -0.3808 -491 557 501
H25 -0.0701 -0.2653 -0.5471 -8 -390 -917
H26 -0.1005 -0.1100 -0.4541 -219 632 -420
H27 -0.1735 -0.2374 -0.2524 -381 343 -15
H28 -0.1442 -0.3868 -0.3402 -668 -2733 -300

# O/C=C\[C@@H]1C[C@H]1c1ccc(F)cc1

Energy above the relaxed shape: 262.5 kJ/mol

atom x y z Fx Fy Fz
O1 -0.2430 0.3525 0.0698 1391 3733 -529
C2 -0.1197 0.3757 0.0118 -787 1272 -629
C3 -0.0384 0.2835 -0.0388 -1937 -918 2053
C4 -0.0687 0.1405 -0.0135 1546 290 -371
C5 -0.0870 0.0715 0.1152 -5971 2728 6545
C6 0.0345 0.0543 0.0568 1475 -4380 -4333
C7 0.0597 -0.0902 -0.0043 -9 1586 4983
C8 0.0988 -0.1084 -0.1316 55 -3902 -697
C9 0.1209 -0.2406 -0.1759 -502 1616 1670
C10 0.1101 -0.3445 -0.0815 2391 -1896 -10183
F11 0.1345 -0.4705 -0.1371 -243 835 629
C12 0.0874 -0.3332 0.0389 -2279 4467 9144
C13 0.0594 -0.1958 0.0903 625 -1787 -3779
H14 -0.2598 0.2638 0.0787 -250 -3213 183
H15 -0.0988 0.4836 -0.0072 -440 -937 583
H16 0.0536 0.3116 -0.0761 1570 508 -906
H17 -0.1101 0.0891 -0.0934 -780 -841 -1436
H18 -0.0856 0.1521 0.2114 -171 -2216 -2387
H19 -0.1703 -0.0063 0.1342 1650 1100 -622
H20 0.1145 0.0991 0.0990 2445 1279 1025
H21 0.0958 -0.0308 -0.1969 231 2043 -1835
H22 0.1431 -0.2572 -0.2766 324 -564 -1185
H23 0.0851 -0.4109 0.1084 -17 -1204 706
H24 0.0332 -0.1857 0.1905 -318 401 1370

# CC(=O)O[C@@H]1N[C@H]1C(F)F

Energy above the relaxed shape: 43.3 kJ/mol

atom x y z Fx Fy Fz
C1 -0.0197 -0.2624 0.1680 1622 -1822 -2119
C2 -0.0414 -0.1567 0.0687 -3538 1731 -407
O3 -0.1537 -0.1149 0.0359 1966 -908 403
O4 0.0687 -0.1000 0.0234 1739 -1006 956
C5 0.0573 0.0040 -0.0634 -1560 -1100 -3222
N6 0.1604 0.1003 -0.0631 1407 -202 619
C7 0.0289 0.1361 -0.0193 -1004 1984 -62
C8 -0.0554 0.2290 -0.1001 -1382 -310 -177
F9 -0.0259 0.3594 -0.0777 317 -140 104
F10 -0.0355 0.2055 -0.2324 64 78 -171
H11 0.0417 -0.3435 0.1186 -539 726 400
H12 0.0400 -0.2312 0.2475 758 722 1331
H13 -0.1090 -0.3072 0.1980 -1345 -306 500
H14 0.0139 -0.0276 -0.1628 544 364 1163
H15 0.1820 0.1320 -0.1558 -31 140 -314
H16 0.0144 0.1559 0.0833 235 54 1142
H17 -0.1642 0.2166 -0.0788 745 -7 -148

# C/C(=N/O)c1ccc(C)cc1

Energy above the relaxed shape: 124.2 kJ/mol

atom x y z Fx Fy Fz
C1 0.0434 -0.2794 -0.1528 -259 2514 926
C2 -0.0471 -0.2101 -0.0466 3314 806 -1931
N3 -0.1349 -0.2854 -0.0017 -2288 -632 1722
O4 -0.2171 -0.2169 0.0971 -718 -1992 -3
C5 -0.0181 -0.0679 -0.0168 366 426 618
C6 -0.1233 0.0215 0.0095 1218 1896 -591
C7 -0.0953 0.1577 0.0305 3158 -422 968
C8 0.0434 0.2051 0.0529 -3572 -6949 -2217
C9 0.0752 0.3320 0.0818 -173 8442 1500
C10 0.1418 0.1097 0.0340 1481 31 -661
C11 0.1165 -0.0193 -0.0088 -914 -2264 280
H12 0.1482 -0.2875 -0.1248 -93 27 220
H13 0.0371 -0.2143 -0.2398 139 -231 -254
H14 0.0021 -0.3724 -0.1712 -605 -1793 -499
H15 -0.2747 -0.2934 0.1259 951 1368 -441
H16 -0.2251 -0.0026 -0.0045 -732 -619 55
H17 -0.1695 0.2309 0.0460 -991 483 -46
H18 0.0004 0.4122 0.0414 981 -1450 376
H19 0.0719 0.3587 0.1892 74 -416 -136
H20 0.1715 0.3706 0.0487 161 -435 -140
H21 0.2481 0.1402 0.0380 -690 -99 198
H22 0.1975 -0.0972 -0.0220 -808 1306 54

# C=C[C@@H](CC(C)=O)OC(=O)CN(C)C

Energy above the relaxed shape: 72.4 kJ/mol

atom x y z Fx Fy Fz
C1 0.1441 0.2025 0.2424 -94 -2393 752
C2 0.1120 0.2404 0.1224 -506 1298 -2093
C3 0.0486 0.1538 0.0179 947 499 -1354
C4 0.1440 0.1379 -0.1075 -3143 951 -596
C5 0.1526 0.2659 -0.1913 -1087 1796 1228
C6 0.2522 0.2617 -0.3053 -1136 -1711 703
O7 0.0853 0.3678 -0.1611 1613 -2409 -989
O8 0.0286 0.0253 0.0705 -303 -1214 825
C9 -0.0649 -0.0533 0.0122 -154 1378 -1239
O10 -0.1240 -0.0165 -0.0877 258 -724 907
C11 -0.0799 -0.1820 0.0875 -330 -665 -734
N12 -0.1753 -0.2758 0.0260 225 2550 268
C13 -0.3105 -0.2202 0.0440 -1125 -2950 1514
C14 -0.1585 -0.4031 0.0868 -1709 -1666 -540
H15 0.1328 0.0981 0.2757 -106 649 -204
H16 0.1878 0.2683 0.3085 810 1245 1282
H17 0.1298 0.3449 0.0884 -218 -860 301
H18 -0.0468 0.1969 -0.0143 228 -104 -41
H19 0.2387 0.1074 -0.0778 1721 -596 554
H20 0.0987 0.0603 -0.1742 392 443 477
H21 0.2292 0.1715 -0.3654 133 411 164
H22 0.3496 0.2442 -0.2622 402 276 -53
H23 0.2419 0.3473 -0.3647 242 1173 -701
H24 -0.1063 -0.1575 0.1904 -23 24 320
H25 0.0164 -0.2313 0.0876 359 69 144
H26 -0.3808 -0.2980 -0.0017 666 1271 371
H27 -0.3242 -0.1234 0.0000 131 269 -192
H28 -0.3407 -0.2212 0.1584 567 337 -1754
H29 -0.0597 -0.4425 0.0661 137 -26 -16
H30 -0.1760 -0.4049 0.1966 -31 36 -308
H31 -0.2355 -0.4711 0.0348 1135 644 1006

# CCNC(=O)N[C@@H]1CO1

Energy above the relaxed shape: 140.1 kJ/mol

atom x y z Fx Fy Fz
C1 0.2734 0.0614 0.0497 1184 -3256 -7313
C2 0.1586 0.1074 0.1084 -5221 1150 3645
N3 0.0258 0.0552 0.0577 459 1412 -2476
C4 -0.0113 -0.0784 0.0782 4041 3182 2097
O5 0.0492 -0.1406 0.1631 -252 -1231 388
N6 -0.1090 -0.1213 0.0046 -3669 -949 -2327
C7 -0.2054 -0.0286 -0.0576 815 -924 2020
C8 -0.2751 -0.0642 -0.1794 1595 -2098 -1108
O9 -0.1656 0.0292 -0.1744 396 536 -1326
H10 0.2844 -0.0477 0.0359 -362 354 497
H11 0.2803 0.0983 -0.0621 -283 -541 1617
H12 0.3598 0.0946 0.0841 3554 1586 2154
H13 0.1539 0.0764 0.2141 156 249 -184
H14 0.1574 0.2185 0.1091 -482 -656 -127
H15 0.0076 0.0890 -0.0408 167 -527 1547
H16 -0.1460 -0.2073 0.0412 -201 -236 -203
H17 -0.2448 0.0423 0.0138 -320 -39 81
H18 -0.3671 -0.0203 -0.2042 -1076 417 -119
H19 -0.2480 -0.1616 -0.2351 -503 1573 1136